Enthalpies of isomers, computed (gas phase, 298.15 K)

**C10H16N2O2 (±0.2 kcal/mol)**

| isomer | relative enthalpy (kcal/mol) |
| --- | --- |
| NC(=O)[C@H]1N[C@H]2CCC[C@]23CC[C@@H]3O1 | 0.0 |
| NC(=O)[C@H]1N[C@@H]2CCC[C@]23CC[C@@H]3O1 | 7.5 |
| NC(=O)[C@H]1N[C@H]2CCC[C@]23CC[C@H]3O1 | 13.3 |
| NC(=O)[C@H]1N[C@H]2CCC[C@@]23CC[C@@H]3O1 | 45.1 |

**C5H10N2O3 (±0.5 kcal/mol)**

| isomer | relative enthalpy (kcal/mol) |
| --- | --- |
| C[C@H](N)C(=O)NCC(=O)O | 0.0 |
| COC(=O)[C@H](N)NC(C)=O | 11.9 |
| CCCNC(=O)C[N+](=O)[O-] | 76.5 |
| CN(C)C[C@H](N=O)C(=O)O | 79.3 |

**C16H30N2S (±0.3 kcal/mol)**

| isomer | relative enthalpy (kcal/mol) |
| --- | --- |
| CN[C@H]1CC[C@H]2CCC[C@@H](N(C)[C@@H]3CCCS3)[C@H]2C1 | 0.0 |
| CN[C@H]1CC[C@@H]2CCC[C@@H](N(C)[C@H]3CCCS3)[C@H]2C1 | 1.0 |
| CN[C@H]1CC[C@H]2CCC[C@H](N(C)[C@@H]3CCCS3)[C@H]2C1 | 2.3 |
| CN[C@H]1CC[C@H]2CCC[C@H](N(C)[C@H]3CCCS3)[C@H]2C1 | 2.5 |

**C5H3F6NO2 (±0.2 kcal/mol)**

| isomer | relative enthalpy (kcal/mol) |
| --- | --- |
| FC(F)(F)O/C=C\C=N\OC(F)(F)F | 0.0 |
| FC(F)(F)O/C=C/C=N/OC(F)(F)F | 0.1 |
| FC(F)(F)O/C=C\C=N/OC(F)(F)F | 0.4 |
| FC(F)(F)O/C=C/C=N\OC(F)(F)F | 0.4 |

**C9H11F3O2 (±0.2 kcal/mol)**

| isomer | relative enthalpy (kcal/mol) |
| --- | --- |
| CC(=O)[C@H]1CCC(=O)[C@H](C(F)(F)F)C1 | 0.0 |
| CC(=O)[C@H]1CCC(=O)[C@@H](C(F)(F)F)C1 | 0.6 |

**C19H31N3O2 (±0.3 kcal/mol)**

| isomer | relative enthalpy (kcal/mol) |
| --- | --- |
| O=C(N[C@@H]1CC[C@H]2CCC[C@H]21)N[C@H]1C[C@H]1NC(=O)C1CCCCC1 | 0.0 |
| O=C(N[C@@H]1CC[C@H]2CCC[C@@H]21)N[C@H]1C[C@H]1NC(=O)C1CCCCC1 | 7.7 |
| O=C(N[C@H]1CC[C@H]2CCC[C@@H]21)N[C@H]1C[C@H]1NC(=O)C1CCCCC1 | 9.7 |
| O=C(N[C@@H]1CC[C@H]2CCC[C@@H]21)N[C@H]1C[C@@H]1NC(=O)C1CCCCC1 | 12.4 |

**C7H11NO2S (±0.5 kcal/mol)**

| isomer | relative enthalpy (kcal/mol) |
| --- | --- |
| C[S@](=O)C1=CCC[C@@H]1C(N)=O | 0.0 |
| CS(=O)(=O)[C@H]1CC[C@@H]1CC#N | 13.4 |
| CS(=O)(=O)[C@@H]1C=C[C@@H](N)C=C1 | 15.1 |
| C[S@](=O)/C(=C/C(N)=O)C1CC1 | 25.4 |
| CS[C@H]1CCC=C[C@@H]1[N+](=O)[O-] | 57.8 |

**C10H10O (±0.2 kcal/mol)**

| isomer | relative enthalpy (kcal/mol) |
| --- | --- |
| C#C/C(=C\C=C)C(=O)C(=C)C | 0.0 |
| C#C/C(=C/C=C)C(=O)C(=C)C | 1.7 |